**Heats of reaction (computed, gas phase, 298.15 K, ±0.4 to 0.9 kcal/mol)**

{"reaction": "C=CN(C)CSC + water, O ⇌ CSCN(C)C(C)O", "type": "addition of water to the C=C bond", "reaction_enthalpy_kcal_per_mol": -10.1}
{"reaction": "C=CN(C)CSC + hydrogen bromide, Br ⇌ CSCN(C)CCBr", "type": "addition of hydrogen bromide to the C=C bond", "reaction_enthalpy_kcal_per_mol": -10.1}
{"reaction": "C=CN(C)CSC + chlorine, ClCl ⇌ C=CN(C)C(Cl)SC + hydrogen chloride, Cl", "type": "chlorination of a saturated carbon", "reaction_enthalpy_kcal_per_mol": -30.5}
{"reaction": "C=CN(C)CSC + hydrogen bromide, Br ⇌ CSCN(C)C(C)Br", "type": "addition of hydrogen bromide to the C=C bond", "reaction_enthalpy_kcal_per_mol": -19.0}
{"reaction": "C=CN(C)CSC + chlorine, ClCl ⇌ C=CN(C)CSCCl + hydrogen chloride, Cl", "type": "chlorination of a saturated carbon", "reaction_enthalpy_kcal_per_mol": -28.4}
{"reaction": "C=CN(C)CSC + hydrogen, [H][H] ⇌ CCN(C)CSC", "type": "hydrogenation of the C=C bond", "reaction_enthalpy_kcal_per_mol": -23.8}
{"reaction": "C=CN(C)CSC + bromine, BrBr ⇌ CSCN(C)C(Br)CBr", "type": "addition of bromine to the C=C bond", "reaction_enthalpy_kcal_per_mol": -27.3}
{"reaction": "C=CN(C)CSC + hydrogen chloride, Cl ⇌ CSCN(C)CCCl", "type": "addition of hydrogen chloride to the C=C bond", "reaction_enthalpy_kcal_per_mol": -7.7}
{"reaction": "C=CN(C)C[N+](=O)[O-] + water, O ⇌ CN(CCO)C[N+](=O)[O-]", "type": "addition of water to the C=C bond", "reaction_enthalpy_kcal_per_mol": -3.5}
{"reaction": "C=CN(C)C[N+](=O)[O-] + water, O ⇌ CC(O)N(C)C[N+](=O)[O-]", "type": "addition of water to the C=C bond", "reaction_enthalpy_kcal_per_mol": -11.7}
{"reaction": "C=CN(C)C[N+](=O)[O-] + hydrogen chloride, Cl ⇌ CN(CCCl)C[N+](=O)[O-]", "type": "addition of hydrogen chloride to the C=C bond", "reaction_enthalpy_kcal_per_mol": -9.2}
{"reaction": "C=CN(C)C[N+](=O)[O-] + hydrogen bromide, Br ⇌ CC(Br)N(C)C[N+](=O)[O-]", "type": "addition of hydrogen bromide to the C=C bond", "reaction_enthalpy_kcal_per_mol": -15.9}
{"reaction": "C=CN(C)C[N+](=O)[O-] + chlorine, ClCl ⇌ C=CN(C)C(Cl)[N+](=O)[O-] + hydrogen chloride, Cl", "type": "chlorination of a saturated carbon", "reaction_enthalpy_kcal_per_mol": -24.5}
{"reaction": "C=CN(C)C[N+](=O)[O-] + hydrogen chloride, Cl ⇌ CC(Cl)N(C)C[N+](=O)[O-]", "type": "addition of hydrogen chloride to the C=C bond", "reaction_enthalpy_kcal_per_mol": -14.1}
{"reaction": "C=CN(C)C[N+](=O)[O-] + bromine, BrBr ⇌ CN(C[N+](=O)[O-])C(Br)CBr", "type": "addition of bromine to the C=C bond", "reaction_enthalpy_kcal_per_mol": -26.0}
{"reaction": "C=CN(C)C[N+](=O)[O-] + 1,3-butadiene, C=CC=C ⇌ CN(C[N+](=O)[O-])C1CC=CCC1", "type": "Diels-Alder reaction with 1,3-butadiene", "reaction_enthalpy_kcal_per_mol": -34.6}
{"reaction": "C=CN(C)C[SiH3] + chlorine, ClCl ⇌ C=CN(C)C([SiH3])Cl + hydrogen chloride, Cl", "type": "chlorination of a saturated carbon", "reaction_enthalpy_kcal_per_mol": -33.9}
{"reaction": "C=CN(C)C[SiH3] + hydrogen bromide, Br ⇌ CC(Br)N(C)C[SiH3]", "type": "addition of hydrogen bromide to the C=C bond", "reaction_enthalpy_kcal_per_mol": -20.8}
{"reaction": "C=CN(C)C[SiH3] + hydrogen, [H][H] ⇌ CCN(C)C[SiH3]", "type": "hydrogenation of the C=C bond", "reaction_enthalpy_kcal_per_mol": -25.4}
{"reaction": "C=CN(C)C[SiH3] + hydrogen bromide, Br ⇌ CN(C[SiH3])CCBr", "type": "addition of hydrogen bromide to the C=C bond", "reaction_enthalpy_kcal_per_mol": -11.6}
{"reaction": "C=CN(C)C[SiH3] + water, O ⇌ CN(C[SiH3])CCO", "type": "addition of water to the C=C bond", "reaction_enthalpy_kcal_per_mol": -5.7}
{"reaction": "C=CN(C)C[SiH3] + water, O ⇌ CC(O)N(C)C[SiH3]", "type": "addition of water to the C=C bond", "reaction_enthalpy_kcal_per_mol": -12.2}
{"reaction": "C=CN(C)C[SiH3] + hydrogen chloride, Cl ⇌ CC(Cl)N(C)C[SiH3]", "type": "addition of hydrogen chloride to the C=C bond", "reaction_enthalpy_kcal_per_mol": -17.8}
{"reaction": "C=CN(C)C[SiH3] + hydrogen chloride, Cl ⇌ CN(C[SiH3])CCCl", "type": "addition of hydrogen chloride to the C=C bond", "reaction_enthalpy_kcal_per_mol": -9.3}
{"reaction": "C=CN(C)Cc1ccc(C(F)(F)F)cc1 + chlorine, ClCl ⇌ C=CN(C)Cc1ccc(C(F)(F)F)c(Cl)c1 + hydrogen chloride, Cl", "type": "chlorination of the aromatic ring", "reaction_enthalpy_kcal_per_mol": -26.0}
{"reaction": "C=CN(C)Cc1ccc(C(F)(F)F)cc1 + chlorine, ClCl ⇌ C=CN(C)Cc1ccc(C(F)(F)F)cc1Cl + hydrogen chloride, Cl", "type": "chlorination of the aromatic ring", "reaction_enthalpy_kcal_per_mol": -28.3}
{"reaction": "C=CN(C)Cc1ccc(C(F)(F)F)cc1 + methane, C ⇌ C=CN(C)C + Cc1ccc(C(F)(F)F)cc1", "type": "exchange of groups with methane", "reaction_enthalpy_kcal_per_mol": 3.9}
{"reaction": "C=CN(C)Cc1ccc(C(F)(F)F)cc1 + hydrogen bromide, Br ⇌ CN(CCBr)Cc1ccc(C(F)(F)F)cc1", "type": "addition of hydrogen bromide to the C=C bond", "reaction_enthalpy_kcal_per_mol": -11.2}
{"reaction": "C=CN(C)Cc1ccc(C(F)(F)F)cc1 + chlorine, ClCl ⇌ C=CN(C)C(Cl)c1ccc(C(F)(F)F)cc1 + hydrogen chloride, Cl", "type": "chlorination of a saturated carbon", "reaction_enthalpy_kcal_per_mol": -32.3}
{"reaction": "C=CN(C)Cc1ccc(C(F)(F)F)cc1 + water, O ⇌ CC(O)N(C)Cc1ccc(C(F)(F)F)cc1", "type": "addition of water to the C=C bond", "reaction_enthalpy_kcal_per_mol": -11.2}
{"reaction": "C=CN(C)Cc1ccc(C(F)(F)F)cc1 + hydrogen bromide, Br ⇌ CC(Br)N(C)Cc1ccc(C(F)(F)F)cc1", "type": "addition of hydrogen bromide to the C=C bond", "reaction_enthalpy_kcal_per_mol": -20.6}
{"reaction": "C=CN(C)Cc1ccc(C(F)(F)F)cc1 + hydrogen, [H][H] ⇌ CCN(C)Cc1ccc(C(F)(F)F)cc1", "type": "hydrogenation of the C=C bond", "reaction_enthalpy_kcal_per_mol": -25.1}
{"reaction": "C=CN(C)Cc1ccc(C)cc1 + chlorine, ClCl ⇌ C=CN(C)Cc1ccc(CCl)cc1 + hydrogen chloride, Cl", "type": "chlorination of a saturated carbon", "reaction_enthalpy_kcal_per_mol": -27.1}
{"reaction": "C=CN(C)Cc1ccc(C)cc1 + nitric acid, O[N+](=O)[O-] ⇌ C=CN(C)Cc1ccc(C)cc1[N+](=O)[O-] + water, O", "type": "nitration of the aromatic ring with nitric acid", "reaction_enthalpy_kcal_per_mol": -28.3}
{"reaction": "C=CN(C)Cc1ccc(C)cc1 + 1,3-butadiene, C=CC=C ⇌ Cc1ccc(CN(C)C2CC=CCC2)cc1", "type": "Diels-Alder reaction with 1,3-butadiene", "reaction_enthalpy_kcal_per_mol": -33.4}
{"reaction": "C=CN(C)Cc1ccc(C)cc1 + hydrogen chloride, Cl ⇌ Cc1ccc(CN(C)CCCl)cc1", "type": "addition of hydrogen chloride to the C=C bond", "reaction_enthalpy_kcal_per_mol": -8.6}
{"reaction": "C=CN(C)Cc1ccc(C)cc1 + methane, C ⇌ C=CN(C)C + Cc1ccc(C)cc1", "type": "exchange of groups with methane", "reaction_enthalpy_kcal_per_mol": 4.4}
{"reaction": "C=CN(C)Cc1ccc(C)cc1 + water, O ⇌ Cc1ccc(CN(C)CCO)cc1", "type": "addition of water to the C=C bond", "reaction_enthalpy_kcal_per_mol": -4.9}
{"reaction": "C=CN(C)Cc1ccc(C)cc1 + chlorine, ClCl ⇌ C=CN(C)Cc1ccc(C)cc1Cl + hydrogen chloride, Cl", "type": "chlorination of the aromatic ring", "reaction_enthalpy_kcal_per_mol": -29.2}
{"reaction": "C=CN(C)Cc1ccc(C)cc1 + bromine, BrBr ⇌ Cc1ccc(CN(C)C(Br)CBr)cc1", "type": "addition of bromine to the C=C bond", "reaction_enthalpy_kcal_per_mol": -31.1}
{"reaction": "C=CN(C)Cc1ccc(Cl)cc1 + chlorine, ClCl ⇌ C=CN(C)Cc1ccc(Cl)c(Cl)c1 + hydrogen chloride, Cl", "type": "chlorination of the aromatic ring", "reaction_enthalpy_kcal_per_mol": -27.3}
{"reaction": "C=CN(C)Cc1ccc(Cl)cc1 + water, O ⇌ CC(O)N(C)Cc1ccc(Cl)cc1", "type": "addition of water to the C=C bond", "reaction_enthalpy_kcal_per_mol": -11.1}
{"reaction": "C=CN(C)Cc1ccc(Cl)cc1 + hydrogen chloride, Cl ⇌ CC(Cl)N(C)Cc1ccc(Cl)cc1", "type": "addition of hydrogen chloride to the C=C bond", "reaction_enthalpy_kcal_per_mol": -17.8}
{"reaction": "C=CN(C)Cc1ccc(Cl)cc1 + bromine, BrBr ⇌ CN(Cc1ccc(Cl)cc1)C(Br)CBr", "type": "addition of bromine to the C=C bond", "reaction_enthalpy_kcal_per_mol": -31.0}
{"reaction": "C=CN(C)Cc1ccc(Cl)cc1 + chlorine, ClCl ⇌ C=CN(C)Cc1ccc(Cl)cc1Cl + hydrogen chloride, Cl", "type": "chlorination of the aromatic ring", "reaction_enthalpy_kcal_per_mol": -28.6}
{"reaction": "C=CN(C)Cc1ccc(Cl)cc1 + nitric acid, O[N+](=O)[O-] ⇌ C=CN(C)Cc1ccc(Cl)c([N+](=O)[O-])c1 + water, O", "type": "nitration of the aromatic ring with nitric acid", "reaction_enthalpy_kcal_per_mol": -23.4}
{"reaction": "C=CN(C)Cc1ccc(Cl)cc1 + 1,3-butadiene, C=CC=C ⇌ CN(Cc1ccc(Cl)cc1)C1CC=CCC1", "type": "Diels-Alder reaction with 1,3-butadiene", "reaction_enthalpy_kcal_per_mol": -33.8}
{"reaction": "C=CN(C)Cc1ccc(Cl)cc1 + methane, C ⇌ C=CN(C)C + Cc1ccc(Cl)cc1", "type": "exchange of groups with methane", "reaction_enthalpy_kcal_per_mol": 3.9}